Bonds broken and formed, computed (isolated molecules, 298.15 K, bond dissociation enthalpies in kcal/mol, ±0.6 kcal/mol)

Fc1nc(-c2ccccc2)cs1 + OO -> Oc1ccccc1 + Oc1csc(F)n1; broken C-C in Fc1nc(-c2ccccc2)cs1 122.0, O-O in OO 50.1; formed C-O in Oc1ccccc1 111.3, C-O in Oc1csc(F)n1 115.6; ΔH 172.1 - 226.9 = -54.8 kcal/mol